Vibrations of FC(F)(F)OC1=CCC[C@H]1S, C6H7F3OS, calculated (gas phase, harmonic)

Frequencies (harmonic, cm-1): 34, 64, 104, 140, 173, 229, 249, 286, 357, 374, 444, 542, 566, 628, 655, 685, 731, 751, 820, 862, 881, 888, 935, 964, 1004, 1054, 1086, 1180, 1200, 1223, 1243, 1256, 1261, 1294, 1308, 1331, 1339, 1392, 1490, 1507, 1708, 2704, 3042, 3067, 3094, 3099, 3122, 3238
Zero-point energy: 333 kJ/mol
Entropy at 298.15 K (vibrations below 60 cm^-1 counted as 60): 426.8 J/(mol K)
Rotational constants (GHz): 1.650, 0.626, 0.521